**Geometry, calculated (gas phase, Å, at the energy minimum)**

**CC[C@@H](O)Cn1c(S[C@H]2CCCS2)nc2c1C[C@H](C)C2, C15H24N2OS2**

Rotational constants (GHz): 0.320, 0.231, 0.164

44
CC[C@@H](O)Cn1c(S[C@H]2CCCS2)nc2c1C[C@H](C)C2
H -2.228 3.115 0.257
H 4.659 2.995 1.278
H -2.971 2.083 -0.960
C -2.360 -0.204 0.996
C -0.751 -3.831 -2.736
H 1.009 -4.366 -0.123
C -0.227 -2.899 -0.444
H -0.569 -4.848 -2.393
H -2.982 -0.888 0.411
C -1.069 1.349 -0.283
N 0.093 -0.485 -0.027
C -2.353 2.080 -0.058
H 1.812 2.363 2.181
H 1.135 -2.990 -2.085
C -1.087 0.118 0.296
C 3.396 1.023 -0.221
H -4.859 0.746 0.064
C 3.185 2.538 -0.236
H 4.410 0.759 -0.521
H -1.817 -3.631 -2.630
H -0.504 -3.776 -3.795
H -4.939 2.188 1.077
C 0.063 -2.828 -1.933
H 0.313 -1.961 1.413
N 0.085 1.556 -0.980
H 1.580 -1.894 0.184
H -4.935 0.589 1.820
S 2.369 0.124 -1.433
H -0.146 -1.814 -2.282
C -3.005 1.217 1.063
H 2.130 2.742 -0.422
H -2.240 -0.637 1.990
H 3.301 2.210 3.137
H 3.279 4.101 1.273
C 0.775 0.434 -0.803
C 2.880 2.151 2.136
S 3.144 0.468 1.500
H 3.763 2.985 -1.045
H -2.695 1.652 2.016
C 3.579 3.062 1.137
C 0.506 -1.819 0.351
H -1.302 -2.790 -0.280
C -4.521 1.184 1.005
O 0.097 -4.169 0.105

**O=C(O)[C@@H]1C[C@@H](c2ccccc2)CO1, C11H12O3**

Rotational constants (GHz): 1.831, 0.338, 0.326

26
O=C(O)[C@@H]1C[C@@H](c2ccccc2)CO1
C 0.252 -0.191 -0.402
C -0.796 0.719 0.177
H -0.038 -0.452 -1.423
C 0.515 -1.486 0.373
H 0.593 -1.277 1.440
C 1.732 -2.815 -1.399
C -1.680 2.025 2.015
C -1.876 1.129 -0.603
O 1.118 -3.845 -1.371
H 1.822 1.071 -1.281
H -1.956 0.779 -1.623
H -3.511 3.083 1.633
H -3.682 2.281 -0.703
C 1.871 -1.908 -0.177
H -1.599 2.369 3.036
H 2.473 -2.446 0.554
H 2.764 -1.525 -2.237
H -0.240 -2.251 0.218
C -0.710 1.179 1.493
C -2.850 1.976 -0.084
H 0.118 0.874 2.120
O 2.357 -2.370 -2.494
C 1.654 0.409 -0.434
O 2.555 -0.704 -0.545
C -2.755 2.426 1.227
H 1.867 0.951 0.489